Distorted molecules: calculated positions (bohr) and forces (hartree/bohr, ±0.00018); atoms in the order of the SMILES, hydrogens last

## C=C[C@H](S/C=C\C(=C)C)P(C)C

Energy above the relaxed shape: 0.3453 hartree

atom x y z Fx Fy Fz
C1 -4.808 1.830 3.870 0.1628 -0.0189 -0.0277
C2 -3.935 -0.195 2.366 0.0190 0.0796 0.0320
C3 -0.993 -0.505 2.209 -0.2054 -0.1220 -0.1694
S4 -0.050 -0.684 -0.971 0.0238 0.0218 -0.0218
C5 0.309 2.726 -1.631 0.0176 -0.0848 -0.0664
C6 0.926 3.558 -3.997 -0.0440 0.0513 0.0653
C7 1.800 2.638 -6.283 0.0378 0.0051 -0.0608
C8 2.738 4.543 -7.984 0.0493 -0.3495 -0.0309
C9 1.933 -0.169 -6.693 0.1104 -0.0315 -0.0068
P10 -0.850 -3.660 3.225 0.0191 -0.0783 -0.0176
C11 2.632 -4.175 3.774 -0.0665 0.2346 -0.1772
C12 -1.778 -3.394 6.370 0.0373 0.0700 0.0860
H13 -3.314 3.658 4.656 -0.0404 -0.0696 -0.0203
H14 -6.494 2.482 3.808 -0.1191 0.0325 0.0010
H15 -5.033 -1.412 1.042 0.0063 0.0112 0.0201
H16 0.054 0.171 3.290 0.1591 0.1419 0.1704
H17 -0.772 3.424 -0.220 -0.0241 0.0495 0.0359
H18 0.406 5.551 -4.232 0.0079 0.0005 0.0085
H19 2.167 5.986 -7.488 -0.0800 0.2738 0.0640
H20 3.287 3.468 -9.617 0.0082 0.0283 -0.0180
H21 3.039 -0.972 -8.430 -0.0279 0.0312 0.0125
H22 0.314 -1.357 -6.565 -0.0141 -0.0003 0.0132
H23 3.715 -0.893 -5.375 -0.0553 0.0122 -0.0131
H24 3.378 -4.267 1.904 0.0103 -0.0095 -0.0115
H25 2.746 -5.538 4.655 0.0320 -0.2462 0.1614
H26 3.323 -2.500 4.535 0.0168 0.0252 0.0244
H27 -0.606 -1.766 7.479 -0.0140 -0.0115 -0.0347
H28 -1.051 -4.543 7.863 -0.0008 -0.0403 -0.0058
H29 -3.538 -2.704 7.054 -0.0259 -0.0063 -0.0126

## C#CC[C@H](C=C)N/C=C/C=O

Energy above the relaxed shape: 0.0773 hartree

atom x y z Fx Fy Fz
C1 3.667 6.336 -0.025 -0.0035 -0.0313 -0.0152
C2 3.743 4.133 -0.768 -0.0008 0.0382 0.0221
C3 3.837 1.455 -1.381 -0.0037 -0.0354 0.0944
C4 1.276 -0.014 -0.791 0.0015 0.0474 -0.0384
C5 -0.797 0.950 -2.776 0.0829 0.1190 0.1293
C6 -1.958 -0.449 -4.227 -0.0900 -0.1059 -0.1222
N7 0.608 0.353 1.867 0.0621 0.0562 -0.0763
C8 -1.153 -1.035 2.740 -0.0570 -0.0171 0.1303
C9 -2.286 -3.214 2.149 0.0346 0.0023 -0.0731
C10 -3.862 -4.645 3.691 -0.0054 0.0690 0.0875
O11 -5.058 -6.429 3.165 -0.0313 -0.0634 -0.0224
H12 3.450 8.312 0.392 0.0029 -0.0088 -0.0006
H13 4.291 1.220 -3.213 0.0156 -0.0109 -0.0638
H14 5.358 0.363 -0.126 -0.0271 0.0292 -0.0266
H15 1.563 -1.967 -1.270 0.0034 -0.0111 0.0076
H16 -1.159 3.125 -2.596 0.0060 -0.0428 -0.0066
H17 -3.454 0.345 -5.671 0.0324 -0.0210 0.0316
H18 -1.546 -2.616 -4.299 -0.0113 0.0424 -0.0004
H19 1.007 2.165 2.550 -0.0106 -0.0291 -0.0065
H20 -1.544 -0.387 4.752 -0.0049 -0.0093 -0.0210
H21 -1.896 -3.940 0.250 -0.0063 -0.0038 0.0061
H22 -4.149 -3.743 5.802 0.0101 -0.0137 -0.0355

## O=C=C/C=C\C1CCC1

Energy above the relaxed shape: 0.1739 hartree

atom x y z Fx Fy Fz
O1 -1.967 -8.176 5.185 0.0248 0.1467 -0.0948
C2 -1.449 -6.068 3.857 -0.0512 -0.2513 0.1642
C3 -0.563 -4.235 2.781 -0.0432 0.1073 -0.1056
C4 -2.564 -2.910 0.878 0.0637 0.0304 0.0238
C5 -1.871 -0.660 -0.298 -0.1371 -0.0853 -0.0221
C6 0.372 0.601 -0.440 0.0800 0.0384 -0.0011
C7 0.136 3.437 0.008 0.1257 -0.0021 0.0550
C8 2.338 3.856 -1.994 -0.0127 0.0386 0.0183
C9 1.639 1.447 -3.264 0.0575 0.0295 0.1887
H10 1.211 -3.440 2.882 0.0341 0.0095 0.0071
H11 -4.450 -3.655 0.945 -0.0027 -0.0001 -0.0052
H12 -3.609 0.035 -1.571 0.0418 -0.0079 0.0277
H13 1.839 -0.162 0.920 -0.0125 0.0075 -0.0207
H14 -1.436 4.368 -0.341 -0.0814 0.0329 -0.0267
H15 0.730 4.066 2.024 -0.0116 -0.0112 -0.0305
H16 2.219 5.593 -3.189 0.0065 -0.0122 0.0123
H17 4.155 3.708 -0.966 -0.0086 0.0042 -0.0109
H18 0.144 1.598 -4.065 -0.1702 0.0118 -0.1268
H19 3.041 0.403 -3.628 0.0970 -0.0869 -0.0526